Computed conformers (isolated molecules, atoms numbered as in the SMILES, hydrogens last, ±0.004 eV)

COCC[C@H]1NCC[C@@]1(NC(=O)Nc1cccc(NN)c1)OC:

conformer,shape,relative energy (eV)
1,C1-O2-C3-C4 76°; O2-C3-C4-C5 169°; C3-C4-C5-N6 78°; C8-C9-N10-C11 -164°; C9-N10-C11-O12 154°; hydrogen bond N13-H···O22 2.08 Å; hydrogen bond N20-H···O2 2.19 Å,0.000
2,C1-O2-C3-C4 -178°; O2-C3-C4-C5 63°; C3-C4-C5-N6 64°; C8-C9-N10-C11 46°; C9-N10-C11-O12 -7°,0.134
3,C1-O2-C3-C4 -176°; O2-C3-C4-C5 -48°; C3-C4-C5-N6 175°; C8-C9-N10-C11 166°; C9-N10-C11-O12 -31°,0.151
4,C1-O2-C3-C4 179°; O2-C3-C4-C5 179°; C3-C4-C5-N6 63°; C8-C9-N10-C11 -178°; C9-N10-C11-O12 14°,0.166
5,C1-O2-C3-C4 178°; O2-C3-C4-C5 177°; C3-C4-C5-N6 63°; C8-C9-N10-C11 47°; C9-N10-C11-O12 -8°,0.189

CC(=O)C(=O)C[SiH3]:

conformer,shape,relative energy (eV)
1,C1-C2-C4-O5 0°; C2-C4-C6-Si7 87°,0.000
2,C1-C2-C4-O5 0°; C2-C4-C6-Si7 171°,0.070

CC(=O)N[C@H](N)C(=O)NCc1ccc(C)cc1:

conformer,shape,relative energy (eV)
1,C1-C2-N4-C5 -170°; C2-N4-C5-N6 -70°; N4-C5-N6-H23 -50°; N4-C5-C7-O8 -21°; C5-C7-N9-C10 -177°,0.000
2,C1-C2-N4-C5 175°; C2-N4-C5-N6 -157°; N4-C5-N6-H23 118°; N4-C5-C7-O8 112°; C5-C7-N9-C10 170°; hydrogen bond N6-H···O8 2.09 Å; hydrogen bond N9-H···O3 1.91 Å,0.029
3,C1-C2-N4-C5 -170°; C2-N4-C5-N6 -70°; N4-C5-N6-H23 -50°; N4-C5-C7-O8 -22°; C5-C7-N9-C10 179°,0.038
4,C1-C2-N4-C5 169°; C2-N4-C5-N6 -155°; N4-C5-N6-H23 -121°; N4-C5-C7-O8 116°; C5-C7-N9-C10 178°; hydrogen bond N6-H···O8 2.08 Å; hydrogen bond N9-H···O3 1.94 Å,0.092

C#CCC(=O)N(C)c1c(/C=N\O)n[nH]c1Sc1c[nH]nn1:

conformer,shape,relative energy (eV)
1,C2-C3-C4-O5 -102°; C3-C4-N6-C7 -179°; C4-N6-C8-C9 -90°; C8-C9-C10-N11 -18°; C10-N11-O12-H29 178°,0.000
2,C2-C3-C4-O5 -109°; C3-C4-N6-C7 -180°; C4-N6-C8-C9 84°; C8-C9-C10-N11 -176°; C10-N11-O12-H29 -1°; hydrogen bond O12-H···N13 1.82 Å; hydrogen bond N14-H···N21 2.16 Å,0.004
3,C2-C3-C4-O5 -105°; C3-C4-N6-C7 2°; C4-N6-C8-C9 -125°; C8-C9-C10-N11 39°; C10-N11-O12-H29 172°; hydrogen bond N14-H···N21 2.18 Å,0.085

C1CCCC(SCc2nnon2)CCC1:

conformer,shape,relative energy (eV)
1,C4-C5-S6-C7 160°; C5-S6-C7-C8 -68°; S6-C7-C8-N9 -79°,0.000
2,C4-C5-S6-C7 65°; C5-S6-C7-C8 68°; S6-C7-C8-N9 -78°,0.022
3,C4-C5-S6-C7 133°; C5-S6-C7-C8 61°; S6-C7-C8-N9 76°,0.047
4,C4-C5-S6-C7 -71°; C5-S6-C7-C8 -69°; S6-C7-C8-N9 -80°,0.059
5,C4-C5-S6-C7 161°; C5-S6-C7-C8 -69°; S6-C7-C8-N9 -78°,0.069

CP(C)C[C@H](N)c1ccc(F)cc1:

conformer,shape,relative energy (eV)
1,C1-P2-C4-C5 -92°; P2-C4-C5-N6 -179°; C4-C5-N6-H23 59°; C4-C5-C7-C8 -102°,0.000
2,C1-P2-C4-C5 177°; P2-C4-C5-N6 -66°; C4-C5-N6-H23 56°; C4-C5-C7-C8 78°,0.007
3,C1-P2-C4-C5 168°; P2-C4-C5-N6 -172°; C4-C5-N6-H23 -57°; C4-C5-C7-C8 73°,0.045
4,C1-P2-C4-C5 -162°; P2-C4-C5-N6 -57°; C4-C5-N6-H23 68°; C4-C5-C7-C8 77°,0.050
5,C1-P2-C4-C5 169°; P2-C4-C5-N6 58°; C4-C5-N6-H23 60°; C4-C5-C7-C8 -84°,0.078